Interaction energies, calculated (gas phase, molecules kept rigid in the shapes that they have in contact, zero with the same shapes far apart, machine-learned potential, ±0.4 kJ/mol)

**C[O-] and CNC, O···H**

distance (Å): interaction energy (kJ/mol)
1.25: -36.4
1.45: -74.2
1.65: -82.3
1.85: -78.0
2.05: -69.3
2.35: -55.1
2.65: -43.0
3.15: -28.8
3.65: -20.0
4.65: -10.8
5.65: -6.6
7.65: -3.1

**C1=C([C@@H]2CO2)C1 and F, O···H**

1.27: -1.2
1.47: -34.6
1.67: -41.3
1.87: -38.1
2.07: -32.0
2.37: -22.8
2.67: -15.9
3.17: -8.8
3.67: -5.2
4.67: -2.1
5.67: -1.0
7.67: -0.4

**NC(=O)[C@@H]1C=N1 and CCO, O···H**

1.48: -18.3
1.68: -40.9
1.88: -45.9
2.08: -43.2
2.28: -37.5
2.58: -28.3
2.88: -20.6
3.38: -12.0
3.88: -7.2
4.88: -3.1
5.88: -1.6
7.88: -0.6

**C/N=C(/C)CCl and Oc1ccccc1, N···H**

1.42: -16.9
1.62: -41.0
1.82: -46.2
2.02: -43.6
2.22: -38.1
2.52: -29.1
2.82: -21.6
3.32: -13.0
3.82: -8.0
4.82: -3.4
5.82: -1.7
7.82: -0.6

**CC(=O)C(C)=O and Cl, O···Cl**

2.78: -7.9
2.98: -21.3
3.18: -24.1
3.38: -22.6
3.58: -19.4
3.88: -14.5
4.18: -10.4
4.68: -6.0
5.18: -3.6
6.18: -1.4
7.18: -0.6
9.18: -0.2

**CS[C@@H]1C=C1Br and Cl, S···H**

1.85: -13.6
2.05: -25.9
2.25: -28.6
2.45: -27.1
2.65: -23.9
2.95: -18.5
3.25: -13.7
3.75: -8.1
4.25: -4.8
5.25: -1.8
6.25: -0.7
8.25: -0.1